Bond strengths (computed, isolated molecules, 298.15 K, machine-learned potential, ±0.4 kcal/mol):

N#CC(N)C(=O)NCO

bond	radicals formed	bond dissociation enthalpy (kcal/mol)
N-H	N#CC(N)C(=O)[N]CO + [H]	112.1
O-H	N#CC(N)C(=O)NC[O] + [H]	107.7
N-H	N#CC([NH])C(=O)NCO + [H]	102.8
C-C	[C]#N + N[CH]C(=O)NCO	101.2
C-N	N#CC(N)[C]=O + [NH]CO	101.0
C-N	N#CC(N)C([NH])=O + [CH2]O	100.4
C-H	N#CC(N)C(=O)N[CH]O + [H]	92.5
C-O	[CH2]NC(=O)C(N)C#N + [OH]	92.3
C-H	N#C[C](N)C(=O)NCO + [H]	81.4
C-N	N#C[CH]C(=O)NCO + [NH2]	75.3
C-C	N#C[CH]N + O=[C]NCO	70.8

OC(CS)CBr

bond	radicals formed	bond dissociation enthalpy (kcal/mol)
O-H	[O]C(CS)CBr + [H]	108.6
C-H	OC([CH]Br)CS + [H]	99.4
C-H	OC([CH]S)CBr + [H]	95.4
C-O	[OH] + SC[CH]CBr	93.1
C-H	O[C](CS)CBr + [H]	90.6
S-H	OC(C[S])CBr + [H]	87.3
C-C	O[CH]CS + [CH2]Br	86.1
C-C	O[CH]CBr + [CH2]S	78.1
C-S	[CH2]C(O)CBr + [SH]	76.0
C-Br	[CH2]C(O)CS + [Br]	71.8